Bonds broken and formed (computed, gas phase, 298.15 K, bond dissociation enthalpies in kJ/mol, from a machine-learned potential, ±2 kJ/mol)

C#CCNC(=O)C(N)CO + BrBr → NC(CO)C(=O)NCBr + C#CBr; broken C-C in C#CCNC(=O)C(N)CO 483, Br-Br in BrBr 192; formed C-Br in NC(CO)C(=O)NCBr 268, C-Br in C#CBr 399; ΔH 675 - 667 = 8 kJ/mol